Conformers (calculated, isolated molecules, atoms numbered as in the SMILES, hydrogens last, ±0.4 kJ/mol)

CN(CC#N)C[P@](C)Oc1nnn(CS[C@@H]2CCN[C@H](O)CC2)n1

{"conformer": "1", "shape": "C1-N2-C3-C4 -64°; C1-N2-C6-P7 -78°; N2-C6-P7-C8 -82°; C6-P7-O9-C10 -87°; P7-O9-C10-N11 -165°", "delta_e_kj_per_mol": 0.00}
{"conformer": "2", "shape": "C1-N2-C3-C4 -66°; C1-N2-C6-P7 -172°; N2-C6-P7-C8 168°; C6-P7-O9-C10 -98°; P7-O9-C10-N11 9°", "delta_e_kj_per_mol": 0.02}
{"conformer": "3", "shape": "C1-N2-C3-C4 64°; C1-N2-C6-P7 166°; N2-C6-P7-C8 -168°; C6-P7-O9-C10 -131°; P7-O9-C10-N11 -123°", "delta_e_kj_per_mol": 8.16}
{"conformer": "4", "shape": "C1-N2-C3-C4 -175°; C1-N2-C6-P7 72°; N2-C6-P7-C8 -179°; C6-P7-O9-C10 -166°; P7-O9-C10-N11 -34°", "delta_e_kj_per_mol": 17.14}
{"conformer": "5", "shape": "C1-N2-C3-C4 -171°; C1-N2-C6-P7 87°; N2-C6-P7-C8 42°; C6-P7-O9-C10 -87°; P7-O9-C10-N11 32°", "delta_e_kj_per_mol": 19.12}

CN(CC#N)C[P@](C)Oc1nnn(CS[C@@H]2CCN[C@@H](O)CC2)n1

{"conformer": "1", "shape": "C1-N2-C3-C4 -66°; C1-N2-C6-P7 -178°; N2-C6-P7-C8 169°; C6-P7-O9-C10 -98°; P7-O9-C10-N11 -6°", "delta_e_kj_per_mol": 0.00}
{"conformer": "2", "shape": "C1-N2-C3-C4 -61°; C1-N2-C6-P7 -145°; N2-C6-P7-C8 50°; C6-P7-O9-C10 -141°; P7-O9-C10-N11 -32°", "delta_e_kj_per_mol": 7.26}
{"conformer": "3", "shape": "C1-N2-C3-C4 65°; C1-N2-C6-P7 -80°; N2-C6-P7-C8 -81°; C6-P7-O9-C10 -86°; P7-O9-C10-N11 22°", "delta_e_kj_per_mol": 22.66}
{"conformer": "4", "shape": "C1-N2-C3-C4 -64°; C1-N2-C6-P7 -169°; N2-C6-P7-C8 162°; C6-P7-O9-C10 36°; P7-O9-C10-N11 24°", "delta_e_kj_per_mol": 22.79}
{"conformer": "5", "shape": "C1-N2-C3-C4 171°; C1-N2-C6-P7 60°; N2-C6-P7-C8 -177°; C6-P7-O9-C10 -173°; P7-O9-C10-N11 -32°", "delta_e_kj_per_mol": 25.07}

CN(CC#N)c1ccccc1

{"conformer": "1", "shape": "C1-N2-C3-C4 -63°; C1-N2-C6-C7 -170°", "delta_e_kj_per_mol": 0.00}
{"conformer": "2", "shape": "C1-N2-C3-C4 -73°; C1-N2-C6-C7 155°", "delta_e_kj_per_mol": 0.67}
{"conformer": "3", "shape": "C1-N2-C3-C4 -67°; C1-N2-C6-C7 -6°", "delta_e_kj_per_mol": 4.68}
{"conformer": "4", "shape": "C1-N2-C3-C4 -105°; C1-N2-C6-C7 -4°", "delta_e_kj_per_mol": 6.53}

CN(CC#N)c1cnc2cocc2c1

{"conformer": "1", "shape": "C1-N2-C3-C4 -62°; C1-N2-C6-C7 -166°", "delta_e_kj_per_mol": 0.00}
{"conformer": "2", "shape": "C1-N2-C3-C4 -62°; C1-N2-C6-C7 -61°", "delta_e_kj_per_mol": 0.69}
{"conformer": "3", "shape": "C1-N2-C3-C4 67°; C1-N2-C6-C7 -168°", "delta_e_kj_per_mol": 5.28}
{"conformer": "4", "shape": "C1-N2-C3-C4 166°; C1-N2-C6-C7 -63°", "delta_e_kj_per_mol": 9.02}